**Bond lengths and angles (calculated, gas phase, atoms numbered as in the SMILES, hydrogens last)**

CSCCCC(F)F:

| bond | length (Å) |
| --- | --- |
| C1-S2 | 1.800 |
| S2-C3 | 1.808 |
| C3-C4 | 1.523 |
| C4-C5 | 1.521 |
| C5-C6 | 1.502 |
| C6-F7 | 1.363 |
| C6-F8 | 1.363 |

| angle | value (degrees) |
| --- | --- |
| C1-S2-C3 | 99.7 |
| S2-C3-C4 | 115.3 |
| C3-C4-C5 | 112.6 |
| C4-C5-C6 | 113.0 |
| C5-C6-F7 | 110.5 |
| C5-C6-F8 | 110.7 |
| F7-C6-F8 | 106.6 |

CSCCCC1CCC1:

| bond | length (Å) |
| --- | --- |
| C1-S2 | 1.800 |
| S2-C3 | 1.808 |
| C3-C4 | 1.523 |
| C4-C5 | 1.522 |
| C5-C6 | 1.512 |
| C6-C7 | 1.548 |
| C7-C8 | 1.544 |
| C8-C9 | 1.544 |
| C9-C6 | 1.545 |

| angle | value (degrees) |
| --- | --- |
| C1-S2-C3 | 99.6 |
| S2-C3-C4 | 115.3 |
| C3-C4-C5 | 114.0 |
| C4-C5-C6 | 112.1 |
| C5-C6-C7 | 118.5 |
| C5-C6-C9 | 119.2 |
| C7-C6-C9 | 87.9 |
| C6-C7-C8 | 88.3 |
| C7-C8-C9 | 88.1 |
| C8-C9-C6 | 88.4 |

CSCCC[C@H]1CO1:

| bond | length (Å) |
| --- | --- |
| C1-S2 | 1.800 |
| S2-C3 | 1.808 |
| C3-C4 | 1.523 |
| C4-C5 | 1.522 |
| C5-C6 | 1.498 |
| C6-C7 | 1.460 |
| C7-O8 | 1.432 |
| O8-C6 | 1.433 |

| angle | value (degrees) |
| --- | --- |
| C1-S2-C3 | 99.7 |
| S2-C3-C4 | 115.3 |
| C3-C4-C5 | 113.8 |
| C4-C5-C6 | 111.2 |
| C5-C6-C7 | 122.0 |
| C5-C6-O8 | 115.3 |
| C7-C6-O8 | 59.3 |
| C6-C7-O8 | 59.4 |
| C7-O8-C6 | 61.3 |

CSCCCC=O:

| bond | length (Å) |
| --- | --- |
| C1-S2 | 1.800 |
| S2-C3 | 1.807 |
| C3-C4 | 1.525 |
| C4-C5 | 1.519 |
| C5-C6 | 1.502 |
| C6=O7 | 1.208 |

| angle | value (degrees) |
| --- | --- |
| C1-S2-C3 | 99.9 |
| S2-C3-C4 | 115.0 |
| C3-C4-C5 | 113.4 |
| C4-C5-C6 | 114.0 |
| C5-C6-O7 | 124.6 |

CSCCCC=[N+]=[N-]:

| bond | length (Å) |
| --- | --- |
| C1-S2 | 1.799 |
| S2-C3 | 1.810 |
| C3-C4 | 1.522 |
| C4-C5 | 1.533 |
| C5-C6 | 1.501 |
| C6=N7 | 1.297 |
| N7=N8 | 1.142 |

| angle | value (degrees) |
| --- | --- |
| C1-S2-C3 | 98.8 |
| S2-C3-C4 | 111.0 |
| C3-C4-C5 | 113.2 |
| C4-C5-C6 | 113.7 |
| C5-C6-N7 | 119.7 |
| C6-N7-N8 | 178.2 |

CSCCCCc1ccccc1:

| bond | length (Å) |
| --- | --- |
| C1-S2 | 1.802 |
| S2-C3 | 1.810 |
| C3-C4 | 1.523 |
| C4-C5 | 1.522 |
| C5-C6 | 1.531 |
| C6-C7 | 1.506 |
| C7:C8 | 1.397 |
| C8:C9 | 1.389 |
| C9:C10 | 1.392 |
| C10:C11 | 1.389 |
| C11:C12 | 1.392 |
| C12:C7 | 1.393 |

| angle | value (degrees) |
| --- | --- |
| C1-S2-C3 | 100.0 |
| S2-C3-C4 | 114.8 |
| C3-C4-C5 | 113.6 |
| C4-C5-C6 | 112.6 |
| C5-C6-C7 | 111.8 |
| C6-C7-C8 | 120.2 |
| C6-C7-C12 | 121.4 |
| C8-C7-C12 | 118.4 |
| C7-C8-C9 | 120.9 |
| C8-C9-C10 | 120.1 |
| C9-C10-C11 | 119.5 |
| C10-C11-C12 | 120.1 |
| C11-C12-C7 | 121.0 |